Enthalpies of isomers, computed (gas phase, 298.15 K)

C15H26S (±3 kJ/mol)

| isomer | relative enthalpy (kJ/mol) |
| --- | --- |
| C1CCS[C@@H]2CCC[C@@H]3CCCC[C@]32CC1 | 0.0 |
| C1CC[C@@H]2CCSC[C@H]3CCCC[C@@]23CC1 | 22.3 |

C6H8N2O (±1.7 kJ/mol)

| isomer | relative enthalpy (kJ/mol) |
| --- | --- |
| C=CCN(C=O)CC#N | 0.0 |
| C=CCOC(=N)CC#N | 24.9 |
| C=CCC(=N)OCC#N | 34.3 |
| C=CCC[C@@H](C#N)N=O | 224.7 |
| N#C[C@@H](CC1CC1)N=O | 246.6 |

C11H14N2O2 (±1 kJ/mol)

| isomer | relative enthalpy (kJ/mol) |
| --- | --- |
| O=[N+]([O-])[C@H]1CC[C@@H](c2ccncc2)CC1 | 0.0 |
| O=[N+]([O-])[C@H]1CC[C@H](c2ccncc2)CC1 | 5.1 |